## Tautomeric equilibria, computed (isolated molecules, 298.15 K, ±1.7 to 4 kJ/mol)

{"tautomer_a": "NC(=O)C1SCCC1O", "tautomer_b": "N=C(O)C1SCCC1O", "delta_h_a_to_b_kj_per_mol": 56.5, "delta_g_a_to_b_kj_per_mol": 56.7}
{"tautomer_a": "NC(=O)C1SCCC1O", "tautomer_b": "NC(O)=C1SCCC1O", "delta_h_a_to_b_kj_per_mol": 90.0, "delta_g_a_to_b_kj_per_mol": 90.6}
{"tautomer_a": "CC(=O)n1ncc(NS(=O)(=O)c2ncc(P(C)C)[nH]2)n1", "tautomer_b": "CC(=O)n1ncc(NS(=O)(=O)c2nc(P(C)C)c[nH]2)n1", "delta_h_a_to_b_kj_per_mol": -0.6, "delta_g_a_to_b_kj_per_mol": -1.5}
{"tautomer_a": "CC(=O)n1ncc(NS(=O)(=O)c2ncc(P(C)C)[nH]2)n1", "tautomer_b": "C=C(O)n1ncc(=NS(=O)(=O)c2ncc(P(C)C)[nH]2)[nH]1", "delta_h_a_to_b_kj_per_mol": 120.5, "delta_g_a_to_b_kj_per_mol": 122.4}
{"tautomer_a": "CC(=O)n1ncc(NS(=O)(=O)c2ncc(P(C)C)[nH]2)n1", "tautomer_b": "C=C(O)n1ncc(=NS(=O)(=O)c2nc(P(C)C)c[nH]2)[nH]1", "delta_h_a_to_b_kj_per_mol": 119.0, "delta_g_a_to_b_kj_per_mol": 121.1}
{"tautomer_a": "CC(=O)n1ncc(NS(=O)(=O)c2ncc(P(C)C)[nH]2)n1", "tautomer_b": "CC(=O)n1ncc(=NS(=O)(=O)c2ncc(P(C)C)[nH]2)[nH]1", "delta_h_a_to_b_kj_per_mol": 37.1, "delta_g_a_to_b_kj_per_mol": 36.0}